**Bonds broken and formed, computed (isolated molecules, 298.15 K, bond dissociation enthalpies in kcal/mol, ±0.6 kcal/mol)**

O=C(O)c1cccc(CCC2CC2)c1 + S → SCCC1CC1 + O=C(O)c1ccccc1; broken C-C in O=C(O)c1cccc(CCC2CC2)c1 103.7, S-H in S 90.9; formed C-S in SCCC1CC1 74.9, C-H in O=C(O)c1ccccc1 113.0; ΔH 194.6 - 187.9 = 6.7 kcal/mol

O=C(O)c1cccc(CCCc2ccccc2)c1 + S → SCCCc1ccccc1 + O=C(O)c1ccccc1; broken C-C in O=C(O)c1cccc(CCCc2ccccc2)c1 104.5, S-H in S 90.9; formed C-S in SCCCc1ccccc1 75.5, C-H in O=C(O)c1ccccc1 113.0; ΔH 195.4 - 188.5 = 6.9 kcal/mol

O=C(O)c1cccc(CCS)c1 + BrBr → O=C(O)c1cccc(Br)c1 + SCCBr; broken C-C in O=C(O)c1cccc(CCS)c1 103.1, Br-Br in BrBr 46.0; formed C-Br in O=C(O)c1cccc(Br)c1 81.8, C-Br in SCCBr 70.4; ΔH 149.1 - 152.2 = -3.1 kcal/mol

O=CCCc1cccc(C(F)(F)F)c1 + Br → O=CBr + CCc1cccc(C(F)(F)F)c1; broken C-C in O=CCCc1cccc(C(F)(F)F)c1 84.3, Br-H in Br 87.2; formed C-Br in O=CBr 67.7, C-H in CCc1cccc(C(F)(F)F)c1 101.9; ΔH 171.5 - 169.6 = 1.9 kcal/mol

O=CCCc1cccc(C2CC2)c1 + F → Fc1cccc(C2CC2)c1 + CCC=O; broken C-C in O=CCCc1cccc(C2CC2)c1 102.4, F-H in F 136.3; formed C-F in Fc1cccc(C2CC2)c1 126.6, C-H in CCC=O 101.7; ΔH 238.7 - 228.3 = 10.4 kcal/mol

O=CCCc1cccc(C=O)c1 + OO → O=Cc1cccc(CCC(=O)O)c1 + O; broken C-H in O=CCCc1cccc(C=O)c1 89.6, O-O in OO 50.1; formed C-O in O=Cc1cccc(CCC(=O)O)c1 109.9, H-O in O 118.6; ΔH 139.7 - 228.5 = -88.8 kcal/mol